**Calculated geometry (isolated molecules, Å, at the energy minimum)**

**N#CC/C=C\CC(N)=O, C6H8N2O**

Rotational constants (GHz): 2.577, 1.188, 0.872

17
N#CC/C=C\CC(N)=O C6H8N2O
O 0.2929 0.9333 2.8983
H 0.0236 -1.8295 -1.8398
C 1.3763 -0.3163 -1.0840
H 2.1478 0.1031 0.8010
H 0.5847 -0.6918 -3.0473
N -1.3989 1.2936 1.4376
C 0.0901 -0.6000 1.0749
N -1.9161 0.6170 -1.6521
C 0.2702 -0.7803 -2.0096
H -1.6226 2.1596 1.8939
C -0.3229 0.6132 1.8998
C 1.2886 -0.2505 0.2450
H -1.7837 1.1139 0.5256
H -0.7368 -0.9653 0.4694
H 2.3007 -0.0263 -1.5630
C -0.9571 -0.0004 -1.8421
H 0.3633 -1.3733 1.7923

**N#CC/C=C/CC1CC1, C8H11N**

Rotational constants (GHz): 3.621, 0.693, 0.606

20
N#CC/C=C/CC1CC1 C8H11N
C 0.5262 0.9947 1.2780
H -0.2141 0.0759 -1.2889
H 2.6221 1.4924 1.7888
C -0.8182 -1.7595 -0.4930
H 1.4519 2.2509 -0.2939
H 1.8877 -0.1702 0.1400
H -0.4226 0.9759 1.7977
H -0.7052 -2.4829 0.3065
C 1.6046 1.8424 1.8857
H 1.3887 2.3632 2.8053
C 0.9016 2.2986 0.6348
C 0.8952 -0.2935 0.5836
H -2.8176 -2.2568 -1.0874
C -0.0877 -0.6467 -0.4886
H 0.2147 3.1267 0.7127
C -1.9505 -1.1387 -2.6084
N -2.0329 -0.3425 -3.4418
H -1.5771 -3.0897 -1.9961
C -1.8331 -2.1311 -1.5414
H 0.9663 -1.1092 1.3063

**N#CC/C=C/CCC#N, C7H8N2**

Rotational constants (GHz): 2.839, 0.800, 0.752

17
N#CC/C=C/CCC#N C7H8N2
H -1.3147 0.1030 0.6292
C 1.2709 0.9598 1.6896
C 0.4205 1.4695 0.5151
N -3.1369 -1.9310 -0.1120
C -0.4884 0.4029 -0.0078
H 1.0796 1.8255 -0.2762
H 0.5355 0.0656 -1.8020
H 1.8545 1.7715 2.1218
H -0.5356 -2.2299 -1.8480
C -2.2629 -1.6814 -0.8259
C 2.1912 -0.0915 1.2560
H 0.6325 0.5567 2.4758
C -0.2976 -0.2173 -1.1690
N 2.9099 -0.9115 0.8717
H -0.1616 2.3202 0.8703
C -1.1469 -1.3376 -1.7048
H -1.5499 -1.0745 -2.6838

**N#CC/C=C\CCC#N, C7H8N2**

Rotational constants (GHz): 2.958, 0.890, 0.754

17
N#CC/C=C\CCC#N C7H8N2
H 1.6061 -0.2276 1.8424
C -0.9122 -0.3607 2.9127
H -0.5722 0.2224 -3.0070
C 0.7802 -0.2535 1.1429
C 0.9934 -0.7405 -0.0802
C -0.0074 -0.8380 -1.1919
H -1.3295 0.1881 0.9454
C -0.5199 0.2961 1.6631
H 1.9985 -1.0688 -0.3181
C 0.1001 0.3517 -2.1599
H -0.4186 1.3651 1.8559
H 1.1140 0.4369 -2.5497
H 0.1688 -1.7495 -1.7622
N -0.5289 2.5580 -0.8988
N -1.2057 -0.8897 3.8977
H -1.0252 -0.8927 -0.8094
C -0.2414 1.6027 -1.4828

**N#CC/C=C\CCO, C6H9NO**

Rotational constants (GHz): 3.087, 1.409, 1.073

17
N#CC/C=C\CCO C6H9NO
C 0.8788 0.3618 2.4063
H 0.1851 -1.8630 -1.7796
H 1.1935 -1.3148 0.1661
C -1.0918 0.2743 0.9788
H -2.1475 -0.7417 -0.4781
C 0.0509 1.1249 1.4684
C 0.6553 -0.8833 -1.6584
N 1.5045 -0.2828 3.1342
H -0.3218 2.0082 1.9883
H -1.0202 0.2509 -2.3632
H -1.7898 -0.0507 1.7401
O 1.5956 -0.8996 -0.6002
H 0.0935 1.1522 -1.3475
H 1.2245 -0.6713 -2.5612
H 0.6884 1.4516 0.6508
C -1.2886 -0.1092 -0.2846
C -0.4104 0.1926 -1.4602

**N#CC/C=C/CF, C5H6FN**

Rotational constants (GHz): 7.681, 1.195, 1.047

13
N#CC/C=C/CF C5H6FN
H -1.3678 -0.3089 0.0886
F 0.7799 -1.3062 -2.2745
H -0.7730 -2.2601 -1.4385
H -1.1625 -0.8244 -2.3973
H 1.6033 0.0844 -0.5207
C 0.7337 1.0391 1.2585
H 1.4622 0.6277 1.9585
C -0.4244 -0.4065 -0.4379
N -1.5832 1.2112 2.4626
C -0.5519 1.1471 1.9449
C 0.6710 0.1921 0.0167
H 1.0753 2.0452 1.0109
C -0.4626 -1.2407 -1.6716